Reaction energies (computed, isolated molecules, 298.15 K, from a machine-learned potential, ±0.6 kcal/mol):

| reaction | type | reaction enthalpy (kcal/mol) | Gibbs energy of reaction (kcal/mol) |
| --- | --- | --- | --- |
| C#CC(Cl)CCC=O + chlorine, ClCl ⇌ C#CC(Cl)(Cl)CCC=O + hydrogen chloride, Cl | chlorination of a saturated carbon | -24.3 | -23.7 |
| C#CC(Cl)CCC=O + hydrogen, [H][H] ⇌ C=CC(Cl)CCC=O | hydrogenation of the C#C bond to C=C | -43.1 | -34.1 |
| C#CC(Cl)CCC=O ⇌ C#CC=CCC=O + hydrogen chloride, Cl | loss of hydrogen chloride | 10.5 | -0.5 |
| C#CC(Cl)CCC=O + hydrogen cyanide, C#N ⇌ C#CC(Cl)CCC(O)C#N | addition of hydrogen cyanide to the carbonyl group | -12.3 | -1.3 |
| C#CC(Cl)CCC=O + hydrogen peroxide, OO ⇌ C#CC(Cl)CCC(=O)O + water, O | oxidation of the C(=O)-H group with hydrogen peroxide | -88.7 | -87.3 |
| C#CC(Cl)CCC=O + water, O ⇌ C#CC(O)CCC=O + hydrogen chloride, Cl | exchange of chlorine for hydroxyl | 3.8 | 4.1 |
| C#CC(Cl)CCC=O + hydroxylamine, NO ⇌ C#CC(Cl)CCC=NO + water, O | oxime formation | -12.2 | -10.8 |
| C#CC(Cl)CCC=O + methane, C ⇌ propyne, C#CC + O=CCCCCl | exchange of groups with methane | 0.3 | -1.0 |